## Bond dissociation enthalpies (computed, isolated molecules, 298.15 K, ±0.5 kcal/mol)

### C=CC=CN(C)CC(=C)C

bond	radicals formed	bond dissociation enthalpy (kcal/mol)
C-C	[CH]=C (vinyl radical) + [CH]=CN(C)CC(=C)C	119.3
C-H	[CH]=C(C)CN(C)C=CC=C + [H] (hydrogen atom)	111.9
C-H	[CH]=CC=CN(C)CC(=C)C + [H] (hydrogen atom)	111.8
C-H	C=CC=[C]N(C)CC(=C)C + [H] (hydrogen atom)	106.4
C-H	C=C[C]=CN(C)CC(=C)C + [H] (hydrogen atom)	105.5
C-H	C=[C]C=CN(C)CC(=C)C + [H] (hydrogen atom)	102.1
C-C	C=[C]CN(C)C=CC=C + [CH3] (methyl radical)	99.7
C-N	[CH]=CC=C + C=C(C)C[N]C	98.0
C-H	[CH2]N(C=CC=C)CC(=C)C + [H] (hydrogen atom)	90.8
C-H	[CH2]C(=C)CN(C)C=CC=C + [H] (hydrogen atom)	89.2
C-C	[CH2]N(C)C=CC=C + C=[C]C	89.1
C-H	C=CC=CN(C)[CH]C(=C)C + [H] (hydrogen atom)	82.2
C-N	C=CC=C[N]CC(=C)C + [CH3] (methyl radical)	63.5
C-N	C=CC=C[N]C + [CH2]C(=C)C	50.9

### C=CC=CN(C)CCC(C)=O

bond	radicals formed	bond dissociation enthalpy (kcal/mol)
C-C	[CH]=C (vinyl radical) + [CH]=CN(C)CCC(C)=O	117.6
C-H	[CH]=CC=CN(C)CCC(C)=O + [H] (hydrogen atom)	112.0
C-H	C=CC=[C]N(C)CCC(C)=O + [H] (hydrogen atom)	106.0
C-H	C=C[C]=CN(C)CCC(C)=O + [H] (hydrogen atom)	105.0
C-H	C=[C]C=CN(C)CCC(C)=O + [H] (hydrogen atom)	102.3
C-N	[CH]=CC=C + C[N]CCC(C)=O	96.8
C-H	[CH2]C(=O)CCN(C)C=CC=C + [H] (hydrogen atom)	96.1
C-H	C=CC=CN(C)C[CH]C(C)=O + [H] (hydrogen atom)	92.6
C-H	C=CC=CN(C)[CH]CC(C)=O + [H] (hydrogen atom)	91.1
C-H	[CH2]N(C=CC=C)CCC(C)=O + [H] (hydrogen atom)	90.6
C-C	C=CC=CN(C)CC[C]=O + [CH3] (methyl radical)	85.3
C-C	[CH2]CN(C)C=CC=C + C[C]=O (acetyl radical)	84.2
C-C	[CH2]N(C)C=CC=C + [CH2]C(C)=O	74.4
C-N	C=CC=C[N]C + [CH2]CC(C)=O	63.6
C-N	C=CC=C[N]CCC(C)=O + [CH3] (methyl radical)	62.6

### C=CCC=CN(C)C

bond	radicals formed	bond dissociation enthalpy (kcal/mol)
C-H	[CH]=CCC=CN(C)C + [H] (hydrogen atom)	111.4
C-H	C=CC[C]=CN(C)C + [H] (hydrogen atom)	109.9
C-H	C=[C]CC=CN(C)C + [H] (hydrogen atom)	107.8
C-H	C=CCC=[C]N(C)C + [H] (hydrogen atom)	106.8
C-N	[CH]=CCC=C + C[N]C	95.3
C-H	[CH2]N(C)C=CCC=C + [H] (hydrogen atom)	90.8
C-C	[CH2]C=C (allyl radical) + [CH]=CN(C)C	86.6
C-C	[CH]=C (vinyl radical) + [CH2]C=CN(C)C	83.9
C-H	C=C[CH]C=CN(C)C + [H] (hydrogen atom)	73.5
C-N	C=CCC=C[N]C + [CH3] (methyl radical)	67.2

### C=CCCN(C)C=CC(=O)O

bond	radicals formed	bond dissociation enthalpy (kcal/mol)
C-H	C=CCCN(C)C=[C]C(=O)O + [H] (hydrogen atom)	114.8
C-C	[CH]=CN(C)CCC=C + O=[C]O	112.5
C-H	[CH]=CCCN(C)C=CC(=O)O + [H] (hydrogen atom)	111.1
O-H	C=CCCN(C)C=CC([O])=O + [H] (hydrogen atom)	108.4
C-H	C=[C]CCN(C)C=CC(=O)O + [H] (hydrogen atom)	108.2
C-O	C=CCCN(C)C=C[C]=O + [OH] (hydroxyl radical)	107.7
C-H	C=CCCN(C)[C]=CC(=O)O + [H] (hydrogen atom)	106.9
C-N	C=CCC[N]C + [CH]=CC(=O)O	103.1
C-C	[CH]=C (vinyl radical) + [CH2]CN(C)C=CC(=O)O	101.3
C-H	[CH2]N(C=CC(=O)O)CCC=C + [H] (hydrogen atom)	91.8
C-H	C=CC[CH]N(C)C=CC(=O)O + [H] (hydrogen atom)	91.3
C-H	C=C[CH]CN(C)C=CC(=O)O + [H] (hydrogen atom)	87.0
C-N	[CH2]CC=C + C[N]C=CC(=O)O	74.7
C-N	C=CCC[N]C=CC(=O)O + [CH3] (methyl radical)	73.5
C-C	[CH2]C=C (allyl radical) + [CH2]N(C)C=CC(=O)O	66.5

### C=CCCN(C)C=CSC

bond	radicals formed	bond dissociation enthalpy (kcal/mol)
C-H	[CH]=CCCN(C)C=CSC + [H] (hydrogen atom)	111.3
C-H	C=[C]CCN(C)C=CSC + [H] (hydrogen atom)	107.9
C-H	C=CCCN(C)[C]=CSC + [H] (hydrogen atom)	104.4
C-H	C=CCCN(C)C=[C]SC + [H] (hydrogen atom)	102.3
C-C	[CH]=C (vinyl radical) + [CH2]CN(C)C=CSC	100.7
C-N	C=CCC[N]C + [CH]=CSC	95.9
C-H	[CH2]SC=CN(C)CCC=C + [H] (hydrogen atom)	93.5
C-H	[CH2]N(C=CSC)CCC=C + [H] (hydrogen atom)	91.3
C-H	C=CC[CH]N(C)C=CSC + [H] (hydrogen atom)	90.9
C-S	[CH]=CN(C)CCC=C + C[S]	86.6
C-H	C=C[CH]CN(C)C=CSC + [H] (hydrogen atom)	86.1
C-C	[CH2]C=C (allyl radical) + [CH2]N(C)C=CSC	65.7
C-N	[CH2]CC=C + C[N]C=CSC	64.6
C-N	C=CCC[N]C=CSC + [CH3] (methyl radical)	63.3
C-S	C=CCCN(C)C=C[S] + [CH3] (methyl radical)	57.5

### C=CCCN(C)C=Cc1ccncc1

bond	radicals formed	bond dissociation enthalpy (kcal/mol)
C-C	[CH]=CN(C)CCC=C + [c]1ccncc1	119.5
C-H	C=CCCN(C)C=Cc1[c]cncc1 + [H] (hydrogen atom)	113.1
C-H	[CH]=CCCN(C)C=Cc1ccncc1 + [H] (hydrogen atom)	111.0
C-H	C=[C]CCN(C)C=Cc1ccncc1 + [H] (hydrogen atom)	108.1
C-H	C=CCCN(C)C=[C]c1ccncc1 + [H] (hydrogen atom)	107.9
C-H	C=CCCN(C)C=Cc1c[c]ncc1 + [H] (hydrogen atom)	107.0
C-H	C=CCCN(C)[C]=Cc1ccncc1 + [H] (hydrogen atom)	105.8
C-C	[CH]=C (vinyl radical) + [CH2]CN(C)C=Cc1ccncc1	100.9
C-N	C=CCC[N]C + [CH]=Cc1ccncc1	97.6
C-H	C=CC[CH]N(C)C=Cc1ccncc1 + [H] (hydrogen atom)	92.3
C-H	[CH2]N(C=Cc1ccncc1)CCC=C + [H] (hydrogen atom)	90.7
C-H	C=C[CH]CN(C)C=Cc1ccncc1 + [H] (hydrogen atom)	86.1
C-N	[CH2]CC=C + C[N]C=Cc1ccncc1	67.7
C-N	C=CCC[N]C=Cc1ccncc1 + [CH3] (methyl radical)	65.5
C-C	[CH2]C=C (allyl radical) + [CH2]N(C)C=Cc1ccncc1	65.4

### C=CCN(C)C=C

bond	radicals formed	bond dissociation enthalpy (kcal/mol)
C-H	[CH]=CN(C)CC=C + [H] (hydrogen atom)	112.8
C-H	[CH]=CCN(C)C=C + [H] (hydrogen atom)	110.9
C-H	C=[C]CN(C)C=C + [H] (hydrogen atom)	107.5
C-H	C=[C]N(C)CC=C + [H] (hydrogen atom)	107.0
C-N	C=CC[N]C + [CH]=C (vinyl radical)	96.2
C-H	[CH2]N(C=C)CC=C + [H] (hydrogen atom)	91.1
C-C	[CH]=C (vinyl radical) + [CH2]N(C)C=C	90.8
C-H	C=C[CH]N(C)C=C + [H] (hydrogen atom)	80.0
C-N	C=CC[N]C=C + [CH3] (methyl radical)	69.7
C-N	[CH2]C=C (allyl radical) + C=C[N]C	55.3

### C=CCN(C)C=CCl

bond	radicals formed	bond dissociation enthalpy (kcal/mol)
C-H	[CH]=CCN(C)C=CCl + [H] (hydrogen atom)	111.3
C-H	C=CCN(C)C=[C]Cl + [H] (hydrogen atom)	110.3
C-H	C=[C]CN(C)C=CCl + [H] (hydrogen atom)	107.8
C-H	C=CCN(C)[C]=CCl + [H] (hydrogen atom)	102.9
C-N	C=CC[N]C + [CH]=CCl	95.8
C-Cl	[CH]=CN(C)CC=C + [Cl] (chlorine atom)	94.9
C-H	[CH2]N(C=CCl)CC=C + [H] (hydrogen atom)	91.4
C-C	[CH]=C (vinyl radical) + [CH2]N(C)C=CCl	91.4
C-H	C=C[CH]N(C)C=CCl + [H] (hydrogen atom)	80.4
C-N	C=CC[N]C=CCl + [CH3] (methyl radical)	66.7
C-N	[CH2]C=C (allyl radical) + C[N]C=CCl	52.3